# Geometry and vibrations (computed, isolated molecules, Å, at the energy minimum)

## C[C@H]1CC[C@@H]([C@H](O)S(N)(=O)=O)S[C@H]1C(=O)O, C8H15NO5S2

Harmonic vibrations (cm^-1): 51, 61, 79, 83, 111, 138, 170, 181, 205, 218, 236, 247, 253, 275, 321, 324, 356, 382, 391, 406, 441, 450, 486, 505, 524, 561, 562, 592, 678, 685, 704, 753, 785, 794, 840, 892, 897, 917, 945, 973, 996, 1030, 1083, 1090, 1099, 1103, 1140, 1159, 1177, 1183, 1192, 1228, 1250, 1263, 1299, 1312, 1331, 1336, 1344, 1372, 1386, 1400, 1412, 1417, 1426, 1430, 1487, 1499, 1503, 1516, 1588, 1795, 3023, 3034, 3042, 3046, 3068, 3077, 3085, 3092, 3103, 3108, 3122, 3528, 3639, 3768, 3789
Zero-point energy: 155.6 kcal/mol
Entropy at 298.15 K (vibrations below 60 cm^-1 counted as 60): 539.9 J/(mol K)
Rotational constants (GHz): 0.719, 0.364, 0.312

31
C[C@H]1CC[C@@H]([C@H](O)S(N)(=O)=O)S[C@H]1C(=O)O C8H15NO5S2
C 0.9036 -3.1993 0.9423
C -0.0798 -2.2951 0.2069
C -0.8494 -1.4055 1.1810
C -1.9321 -0.5694 0.5081
C -1.3936 0.4150 -0.5291
C -0.6407 1.5633 0.1360
O -1.5770 2.2584 0.9143
S 0.0710 2.6966 -1.0971
N 0.2218 4.0630 -0.1661
O -0.9076 2.9588 -2.1035
O 1.3985 2.2741 -1.4140
S -0.4884 -0.4340 -1.8504
C 0.6279 -1.5201 -0.9072
C 1.8315 -0.7178 -0.4698
O 1.9745 -0.1792 0.6008
O 2.7489 -0.6519 -1.4442
H 0.3709 -3.8473 1.6376
H 1.6208 -2.6097 1.5123
H 1.4545 -3.8335 0.2466
H -0.8120 -2.9238 -0.3091
H -1.3215 -2.0510 1.9243
H -0.1478 -0.7684 1.7213
H -2.6364 -1.2296 -0.0017
H -2.4887 -0.0067 1.2573
H -2.2284 0.8721 -1.0644
H 0.2177 1.2191 0.7156
H -1.1178 3.0029 1.3171
H 1.1875 4.3590 -0.1456
H -0.3952 4.7924 -0.4957
H 0.9752 -2.2209 -1.6676
H 3.4120 -0.0116 -1.1559

## Nc1c(C(F)(F)F)c(Br)c2nccnc2c1Br, C9H4Br2F3N3

Harmonic vibrations (cm^-1): 29, 58, 66, 106, 142, 164, 167, 194, 217, 234, 261, 311, 319, 330, 382, 394, 439, 467, 476, 500, 549, 552, 594, 615, 635, 656, 691, 744, 769, 821, 856, 880, 917, 976, 989, 1040, 1088, 1133, 1184, 1201, 1210, 1226, 1311, 1340, 1379, 1400, 1426, 1486, 1496, 1578, 1606, 1619, 1662, 3169, 3187, 3606, 3766
Zero-point energy: 78.1 kcal/mol
Entropy at 298.15 K (vibrations below 60 cm^-1 counted as 60): 517.7 J/(mol K)
Rotational constants (GHz): 0.418, 0.231, 0.153

21
Nc1c(C(F)(F)F)c(Br)c2nccnc2c1Br C9H4Br2F3N3
N -1.8681 -1.4960 1.6459
C -0.9671 -0.8030 0.8906
C -0.5396 0.5360 1.2118
C -0.9907 1.2529 2.4747
F 0.0480 1.6266 3.2218
F -1.7114 2.3376 2.1937
F -1.7593 0.5012 3.2821
C 0.3071 1.2159 0.3556
Br 0.8743 2.9801 0.6739
C 0.7951 0.6146 -0.8346
N 1.6261 1.3073 -1.6497
C 2.0450 0.6915 -2.7263
C 1.6538 -0.6346 -3.0324
N 0.8506 -1.3279 -2.2672
C 0.3993 -0.7088 -1.1410
C -0.4726 -1.3853 -0.2725
Br -0.9913 -3.1386 -0.7189
H -2.0555 -1.2172 2.5856
H -1.9719 -2.4700 1.4239
H 2.7086 1.2345 -3.3865
H 2.0194 -1.1168 -3.9305

## COC(=O)[C@H]1CCC(=O)[C@H](F)C1, C8H11FO3

Harmonic vibrations (cm^-1): 28, 61, 106, 120, 152, 158, 201, 244, 274, 310, 356, 374, 436, 482, 502, 613, 688, 731, 766, 791, 831, 891, 929, 955, 1002, 1008, 1040, 1065, 1107, 1135, 1151, 1186, 1192, 1214, 1231, 1274, 1282, 1309, 1331, 1356, 1366, 1373, 1379, 1418, 1477, 1478, 1481, 1497, 1507, 1508, 1788, 1794, 3035, 3057, 3058, 3067, 3072, 3108, 3112, 3117, 3133, 3150, 3182
Zero-point energy: 117.3 kcal/mol
Entropy at 298.15 K (vibrations below 60 cm^-1 counted as 60): 447.7 J/(mol K)
Rotational constants (GHz): 2.009, 0.507, 0.481

23
COC(=O)[C@H]1CCC(=O)[C@H](F)C1 C8H11FO3
C -2.7310 -1.0644 -2.3672
O -2.0806 -0.4473 -1.2494
C -0.7515 -0.3157 -1.3809
O -0.1405 -0.6711 -2.3566
C -0.1430 0.2971 -0.1441
C -0.0920 -0.7523 0.9752
C 0.5272 -0.1660 2.2513
C 1.8829 0.3965 1.9164
O 2.9207 0.0100 2.4014
C 1.8663 1.4364 0.8051
F 1.0703 2.5020 1.2342
C 1.2486 0.8445 -0.4450
H -2.5712 -0.4759 -3.2664
H -3.7830 -1.0956 -2.1097
H -2.3421 -2.0670 -2.5234
H -0.7975 1.1090 0.1775
H -1.0948 -1.1207 1.1850
H 0.5086 -1.6016 0.6390
H 0.6392 -0.9188 3.0275
H -0.1074 0.6412 2.6221
H 2.8723 1.8161 0.6429
H 1.2094 1.6043 -1.2247
H 1.8889 0.0395 -0.8104

## COC(=O)[C@H]1CCC(=O)[C@@H](F)C1, C8H11FO3

Harmonic vibrations (cm^-1): 57, 76, 91, 132, 154, 170, 207, 259, 287, 345, 370, 403, 456, 494, 535, 618, 632, 716, 759, 804, 839, 883, 906, 961, 1001, 1015, 1026, 1070, 1094, 1117, 1150, 1183, 1186, 1218, 1243, 1254, 1273, 1306, 1339, 1351, 1365, 1381, 1391, 1403, 1475, 1481, 1486, 1494, 1497, 1509, 1786, 1793, 3043, 3050, 3058, 3067, 3072, 3114, 3117, 3122, 3138, 3150, 3181
Zero-point energy: 117.4 kcal/mol
Entropy at 298.15 K (vibrations below 60 cm^-1 counted as 60): 441.2 J/(mol K)
Rotational constants (GHz): 1.817, 0.685, 0.617

23
COC(=O)[C@H]1CCC(=O)[C@@H](F)C1 C8H11FO3
C 2.7851 1.7527 0.7507
O 1.7731 0.7946 1.0806
C 0.5649 1.0700 0.5709
O 0.3193 2.0680 -0.0569
C -0.4455 -0.0004 0.9373
C -1.8027 0.2843 0.2974
C -1.7996 0.0333 -1.2191
C -1.3126 -1.3641 -1.4734
O -1.9661 -2.2401 -1.9923
C 0.0652 -1.6546 -0.8946
F 0.9744 -0.7685 -1.4763
C 0.0488 -1.4146 0.6027
H 2.4964 2.7423 1.0937
H 2.9354 1.7762 -0.3254
H 3.6821 1.4153 1.2566
H -0.5429 0.0619 2.0241
H -2.0919 1.3152 0.4899
H -2.5465 -0.3643 0.7648
H -2.7942 0.1447 -1.6434
H -1.1210 0.7436 -1.6922
H 0.3688 -2.6658 -1.1561
H -0.6323 -2.1425 1.0490
H 1.0421 -1.5873 1.0119